# Calculated effects of one substituent (isolated molecules)

## Length of the C-O bond

substituent	molecule	length of the C-O bond (Å)
4-aminophenyl	Nc1ccc(C(=O)CC(=O)O)cc1	1.328
4-methoxyphenyl	COc1ccc(C(=O)CC(=O)O)cc1	1.328
4-methylphenyl	Cc1ccc(C(=O)CC(=O)O)cc1	1.329
2-thienyl	O=C(O)CC(=O)c1cccs1	1.329
phenyl	O=C(O)CC(=O)c1ccccc1	1.329
vinyl	C=CC(=O)CC(=O)O	1.329
isopropenyl	C=C(C)C(=O)CC(=O)O	1.329
2-furyl	O=C(O)CC(=O)c1ccco1	1.331
methylthio	CSC(=O)CC(=O)O	1.331
propynyl	CC#CC(=O)CC(=O)O	1.331
methoxy	COC(=O)CC(=O)O	1.331
dimethylphosphino	CP(C)C(=O)CC(=O)O	1.332
tert-butyl	CC(C)(C)C(=O)CC(=O)O	1.332
allyl	C=CCC(=O)CC(=O)O	1.332
cyclobutyl	O=C(O)CC(=O)C1CCC1	1.332
isopropyl	CC(C)C(=O)CC(=O)O	1.332
dihydroxyboryl	O=C(O)CC(=O)B(O)O	1.335
hydroxymethyl	O=C(O)CC(=O)CO	1.337
nitro	O=C(O)CC(=O)[N+](=O)[O-]	1.338
difluoromethyl	O=C(O)CC(=O)C(F)F	1.340
cyano	N#CC(=O)CC(=O)O	1.341
acetyl	CC(=O)C(=O)CC(=O)O	1.341
silyl	O=C(O)CC(=O)[SiH3]	1.341
formyl	O=CC(=O)CC(=O)O	1.341
methoxycarbonyl	COC(=O)C(=O)CC(=O)O	1.342
chloromethyl	O=C(O)CC(=O)CCl	1.343
trifluoromethyl	O=C(O)CC(=O)C(F)(F)F	1.343
chloro	O=C(O)CC(=O)Cl	1.343
2-oxopropyl	CC(=O)CC(=O)CC(=O)O	1.343
carboxymethyl	O=C(O)CC(=O)CC(=O)O	1.343
trifluoromethoxy	O=C(O)CC(=O)OC(F)(F)F	1.343
propargyl	C#CCC(=O)CC(=O)O	1.344
trimethylsilyl	C[Si](C)(C)C(=O)CC(=O)O	1.344
4-nitrophenyl	O=C(O)CC(=O)c1ccc([N+](=O)[O-])cc1	1.344
ethynyl	C#CC(=O)CC(=O)O	1.344
2-hydroxyethyl	O=C(O)CC(=O)CCO	1.344
4-(trifluoromethyl)phenyl	O=C(O)CC(=O)c1ccc(C(F)(F)F)cc1	1.344
4-pyridyl	O=C(O)CC(=O)c1ccncc1	1.345
phenoxy	O=C(O)CC(=O)Oc1ccccc1	1.345
benzyl	O=C(O)CC(=O)Cc1ccccc1	1.345

## Length of the C=O bond

substituent	molecule	length of the C=O bond (Å)
fluoro	NCCNC(=O)NCF	1.215
chloro	NCCNC(=O)NCCl	1.216
bromo	NCCNC(=O)NCBr	1.217
nitro	NCCNC(=O)NC[N+](=O)[O-]	1.217
cyano	N#CCNC(=O)NCCN	1.218
mercapto	NCCNC(=O)NCS	1.218
trifluoromethyl	NCCNC(=O)NCC(F)(F)F	1.218
methoxy	COCNC(=O)NCCN	1.219
acetoxy	CC(=O)OCNC(=O)NCCN	1.219
ethynyl	C#CCNC(=O)NCCN	1.219
tert-butyl	CC(C)(C)CNC(=O)NCCN	1.220
ethyl	CCCNC(=O)NCCN	1.220
methoxycarbonyl	COC(=O)CNC(=O)NCCN	1.220
H	CNC(=O)NCCN	1.220
aminomethyl	NCCNC(=O)NCCN	1.221
dimethylamino	CN(C)CNC(=O)NCCN	1.221
phenyl	NCCNC(=O)NCc1ccccc1	1.221
amino	NCCNC(=O)NCN	1.221
methyl	CCNC(=O)NCCN	1.221
formyl	NCCNC(=O)NCC=O	1.221
methylthio	CSCNC(=O)NCCN	1.221
acetyl	CC(=O)CNC(=O)NCCN	1.221
vinyl	C=CCNC(=O)NCCN	1.221
benzyl	NCCNC(=O)NCCc1ccccc1	1.221
isopropyl	CC(C)CNC(=O)NCCN	1.221
cyclopropyl	NCCNC(=O)NCC1CC1	1.222
acetamido	CC(=O)NCNC(=O)NCCN	1.222
hydroxy	NCCNC(=O)NCO	1.224
methylsulfonyl	CS(=O)(=O)CNC(=O)NCCN	1.224
hydroxymethyl	NCCNC(=O)NCCO	1.225
carbamoyl	NCCNC(=O)NCC(N)=O	1.230
carboxy	NCCNC(=O)NCC(=O)O	1.235

## Length of the S-S bond

substituent	molecule	length of the S-S bond (Å)
4-nitrophenyl	O=[N+]([O-])c1ccc(CSSCc2cccs2)cc1	2.024
phenoxy	c1ccc(OCSSCc2cccs2)cc1	2.026
H	CSSCc1cccs1	2.027
isopropyl	CC(C)CSSCc1cccs1	2.028
4-methoxyphenyl	COc1ccc(CSSCc2cccs2)cc1	2.028
formyl	O=CCSSCc1cccs1	2.029
dimethylamino	CN(C)CSSCc1cccs1	2.031
hydroxymethyl	OCCSSCc1cccs1	2.031
trimethylsilyl	C[Si](C)(C)CSSCc1cccs1	2.031